## Geometry and vibrations of CN[C@@H]1C[C@H](S)C[C@@H]2[C@@H](CCN2/C=N\c2cnccn2)N1, C14H22N6S, calculated (gas phase, Å, at the energy minimum)

43
CN[C@@H]1C[C@H](S)C[C@@H]2[C@@H](CCN2/C=N\c2cnccn2)N1 C14H22N6S
C -4.3009 1.8551 -1.3479
N -3.1782 2.1129 -0.4640
C -2.5774 0.9210 0.1175
C -1.4941 1.3979 1.0759
C -0.7012 0.3207 1.8161
S 0.6452 1.2420 2.6391
C -0.1733 -0.8180 0.9448
C 0.3759 -0.3851 -0.4110
C -0.7195 0.2042 -1.3548
C -0.5127 -0.5370 -2.6766
C -0.0321 -1.9071 -2.2392
N 0.8667 -1.5621 -1.1430
C 1.8389 -2.4171 -0.7684
N 2.7413 -2.3650 0.1488
C 3.1417 -1.2353 0.8300
C 3.4627 -1.3685 2.1977
N 3.9677 -0.3796 2.9158
C 4.1840 0.7724 2.2630
C 3.8805 0.9095 0.9215
N 3.3538 -0.0803 0.1907
N -2.0518 -0.0671 -0.8319
H -4.0604 1.2562 -2.2364
H -4.7144 2.8005 -1.6913
H -5.0782 1.3325 -0.7910
H -2.4718 2.6629 -0.9368
H -3.3754 0.4230 0.6753
H -0.7931 2.0240 0.5143
H -1.9693 2.0562 1.8014
H -1.3294 -0.1092 2.5962
H 1.2366 0.1945 3.2254
H -0.9851 -1.5227 0.7650
H 0.6071 -1.3505 1.4905
H 1.1955 0.3222 -0.2863
H -0.5400 1.2751 -1.4963
H -1.4197 -0.5690 -3.2795
H 0.2707 -0.0476 -3.2542
H 0.5056 -2.4464 -3.0150
H -0.8679 -2.5195 -1.8888
H 1.8164 -3.3360 -1.3498
H 3.2983 -2.3200 2.6872
H 4.6056 1.5913 2.8287
H 4.0596 1.8462 0.4095
H -2.7077 -0.1776 -1.5923

Vibrational wavenumbers, cm⁻¹: 21, 49, 67, 72, 87, 97, 103, 123, 150, 167, 188, 223, 242, 254, 260, 276, 286, 306, 348, 379, 391, 411, 431, 468, 492, 517, 549, 562, 571, 595, 621, 640, 667, 692, 742, 753, 775, 785, 812, 844, 856, 865, 891, 911, 930, 939, 947, 972, 976, 986, 992, 1002, 1010, 1025, 1036, 1059, 1076, 1086, 1132, 1138, 1154, 1167, 1171, 1176, 1191, 1195, 1214, 1218, 1227, 1237, 1254, 1263, 1271, 1309, 1312, 1329, 1337, 1343, 1363, 1367, 1372, 1380, 1389, 1407, 1409, 1411, 1435, 1459, 1474, 1479, 1480, 1493, 1499, 1502, 1511, 1514, 1520, 1532, 1555, 1620, 1687, 2702, 2963, 2997, 3021, 3022, 3035, 3053, 3062, 3067, 3074, 3084, 3102, 3106, 3109, 3116, 3123, 3126, 3172, 3178, 3198, 3518, 3546
Zero-point energy: 229.4 kcal/mol
Entropy at 298.15 K (vibrations below 60 cm^-1 counted as 60): 594.0 J/(mol K)
Rotational constants (GHz): 0.483, 0.216, 0.168